Reaction energies (computed, gas phase, 298.15 K, machine-learned potential, ±4 kJ/mol):

reaction                                                                                               type                                             ΔH (kJ/mol)  Gibbs energy of reaction (kJ/mol)
O=C(Oc1ncc(C(F)F)o1)c1cnco1 + O[N+](=O)[O-] ⇌ O=C(Oc1ncc(C(F)F)o1)c1cnc([N+](=O)[O-])o1 + O            nitration of the aromatic ring with nitric acid  -67          -61
O=C(Oc1ncc(C(F)F)o1)c1cnco1 + C ⇌ Cc1cnc(OC(=O)c2cnco2)o1 + FCF                                        exchange of groups with methane                  1            -7
O=C(Oc1ncc(C(F)F)o1)c1cnco1 + O ⇌ O=C(O)c1cnco1 + Oc1ncc(C(F)F)o1                                      hydrolysis of the C(=O)-O bond                   -32          -39
O=C(Oc1ncc(C(F)F)o1)c1cnco1 + C ⇌ Cc1cnco1 + O=COc1ncc(C(F)F)o1                                        exchange of groups with methane                  20           9
O=C(Oc1ncc2ccccc2n1)c1ccccn1 + O[N+](=O)[O-] ⇌ O=C(Oc1ncc2ccccc2n1)c1ncccc1[N+](=O)[O-] + O            nitration of the aromatic ring with nitric acid  -88          -80
O=C(Oc1ncc2ccccc2n1)c1ccccn1 + O ⇌ O=C(O)c1ccccn1 + Oc1ncc2ccccc2n1                                    hydrolysis of the C(=O)-O bond                   -47          -53
O=C(Oc1ncc2ccccc2n1)c1ccccn1 + ClCl ⇌ O=C(Oc1ncc2ccccc2n1)c1cc(Cl)ccn1 + Cl                            chlorination of the aromatic ring                -120         -117
O=C(Oc1nccc(C(F)(F)F)n1)c1ccccc1 + C ⇌ Cc1ccccc1 + O=COc1nccc(C(F)(F)F)n1                              exchange of groups with methane                  46           31
O=C(Oc1nccc(C(F)(F)F)n1)c1ccccc1 + ClCl ⇌ O=C(Oc1nccc(C(F)(F)F)n1)c1cccc(Cl)c1 + Cl                    chlorination of the aromatic ring                -119         -116
O=C(Oc1nccc(C(F)(F)F)n1)c1ccccc1 + O ⇌ O=C(O)c1ccccc1 + Oc1nccc(C(F)(F)F)n1                            hydrolysis of the C(=O)-O bond                   -34          -42
O=C(Oc1nccc(C(F)(F)F)n1)c1ccccc1 + O[N+](=O)[O-] ⇌ O=C(Oc1nccc(C(F)(F)F)n1)c1cccc([N+](=O)[O-])c1 + O  nitration of the aromatic ring with nitric acid  -121         -114